Geometry and vibrations (computed, gas phase, Å, at the energy minimum):

**N#Cc1ccc([C@@H](O)[C@H](O)CO)cc1, C10H11NO3**

Harmonic vibrations (cm^-1): 45, 48, 62, 120, 134, 155, 212, 239, 271, 302, 309, 336, 378, 409, 443, 465, 491, 503, 529, 557, 573, 653, 673, 746, 762, 855, 864, 872, 905, 932, 985, 1000, 1040, 1062, 1074, 1092, 1129, 1143, 1196, 1206, 1218, 1224, 1234, 1290, 1307, 1328, 1344, 1381, 1392, 1409, 1426, 1445, 1452, 1510, 1546, 1613, 1661, 2281, 3002, 3044, 3059, 3123, 3183, 3199, 3210, 3213, 3807, 3815, 3845
Zero-point energy: 5.414 eV
Entropy at 298.15 K (vibrations below 60 cm^-1 counted as 60): 478.8 J/(mol K)
Rotational constants (GHz): 1.567, 0.352, 0.311

25
N#Cc1ccc([C@@H](O)[C@H](O)CO)cc1 C10H11NO3
N -1.7304 3.9588 3.5334
C -1.4780 3.0840 2.8175
C -1.1680 2.0004 1.9303
C -1.7894 1.9255 0.6827
C -1.4926 0.8728 -0.1713
C -0.5815 -0.1104 0.2110
C -0.2285 -1.2367 -0.7245
O -1.3220 -1.6134 -1.5584
C 0.8790 -0.8484 -1.7009
O 1.1360 -1.9308 -2.5777
C 2.1949 -0.5373 -1.0208
O 2.6488 -1.6292 -0.2431
C 0.0337 -0.0290 1.4602
C -0.2521 1.0211 2.3196
H -2.4974 2.6877 0.3924
H -1.9758 0.8030 -1.1352
H 0.1192 -2.0948 -0.1457
H -1.9921 -2.0324 -1.0150
H 0.5437 0.0326 -2.2622
H 0.2801 -2.2708 -2.8557
H 2.0876 0.3101 -0.3476
H 2.9230 -0.2756 -1.7920
H 2.6935 -2.3838 -0.8369
H 0.7468 -0.7891 1.7520
H 0.2218 1.0858 3.2880

**N#Cc1ccc([C@@H](O)[C@@H](O)CS)cc1, C10H11NO2S**

Harmonic vibrations (cm^-1): 39, 43, 82, 94, 123, 143, 197, 242, 250, 262, 277, 313, 389, 408, 444, 472, 496, 514, 530, 553, 566, 642, 657, 725, 756, 784, 810, 834, 860, 878, 883, 971, 979, 999, 1040, 1086, 1112, 1117, 1138, 1195, 1215, 1222, 1229, 1245, 1273, 1278, 1318, 1334, 1356, 1384, 1425, 1438, 1447, 1472, 1550, 1613, 1663, 2282, 2696, 2998, 3011, 3077, 3139, 3177, 3204, 3210, 3224, 3740, 3794
Zero-point energy: 5.264 eV
Entropy at 298.15 K (vibrations below 60 cm^-1 counted as 60): 488.1 J/(mol K)
Rotational constants (GHz): 1.172, 0.290, 0.263

25
N#Cc1ccc([C@@H](O)[C@@H](O)CS)cc1 C10H11NO2S
N 0.0189 3.4679 4.3851
C -0.1621 2.7600 3.4866
C -0.3857 1.8828 2.3740
C -0.5072 0.5078 2.5854
C -0.7273 -0.3323 1.5053
C -0.8211 0.1804 0.2108
C -1.0120 -0.7637 -0.9440
O -1.3878 -0.0368 -2.0918
C 0.2574 -1.5738 -1.2315
O -0.0806 -2.3892 -2.3375
C 1.4548 -0.6864 -1.5381
S 2.8791 -1.6351 -2.1368
C -0.7067 1.5535 0.0090
C -0.4904 2.4045 1.0845
H -0.4364 0.1118 3.5877
H -0.8372 -1.3960 1.6727
H -1.7929 -1.4872 -0.6844
H -1.3596 -0.6658 -2.8205
H 0.4827 -2.1928 -0.3550
H 0.7447 -2.7385 -2.6955
H 1.7407 -0.1029 -0.6665
H 1.2067 0.0006 -2.3464
H 3.1234 -2.2879 -0.9940
H -0.7972 1.9486 -0.9912
H -0.4040 3.4704 0.9319